Calculated positions (Å), relaxed molecules. Atoms in the order of the SMILES, hydrogens last

# O=C(NCc1ccccc1)NOc1ccccc1

32
O=C(NCc1ccccc1)NOc1ccccc1
O 1.760 -1.647 -1.687
C 0.839 -1.294 -0.978
N 0.900 -0.358 -0.007
C 2.112 0.417 0.199
C 2.114 1.723 -0.552
C 2.191 1.727 -1.947
C 2.173 2.928 -2.645
C 2.081 4.137 -1.959
C 2.008 4.139 -0.573
C 2.024 2.935 0.127
N -0.394 -1.969 -1.077
O -1.496 -1.238 -0.587
C -2.089 -1.835 0.516
C -3.264 -1.223 0.939
C -3.923 -1.724 2.054
C -3.415 -2.824 2.738
C -2.240 -3.420 2.297
C -1.563 -2.930 1.182
H 0.028 -0.012 0.355
H 2.223 0.600 1.268
H 2.938 -0.212 -0.127
H 2.268 0.785 -2.473
H 2.236 2.922 -3.724
H 2.070 5.069 -2.505
H 1.939 5.074 -0.034
H 1.969 2.938 1.208
H -0.587 -2.210 -2.040
H -3.647 -0.373 0.392
H -4.838 -1.253 2.386
H -3.930 -3.213 3.604
H -1.835 -4.274 2.820
H -0.652 -3.389 0.833

# C=C[C@@H](OC/C=C/[S@](C)=O)B(O)O

26
C=C[C@@H](OC/C=C/[S@](C)=O)B(O)O
C -2.159 -0.737 -1.263
C -1.971 0.426 -1.887
C -0.691 1.214 -1.859
O 0.235 0.737 -0.883
C -0.083 1.155 0.434
C 0.914 0.546 1.360
C 0.581 -0.186 2.421
S 1.831 -0.812 3.512
C 1.418 -2.546 3.282
O 1.420 -0.470 4.893
B 0.043 1.132 -3.269
O 1.298 0.631 -3.358
O -0.618 1.570 -4.370
H -3.097 -1.265 -1.350
H -1.380 -1.182 -0.661
H -2.755 0.848 -2.502
H -0.932 2.265 -1.649
H -0.024 2.249 0.489
H -1.097 0.852 0.703
H 1.960 0.726 1.139
H -0.444 -0.385 2.717
H 1.587 -2.825 2.243
H 0.378 -2.695 3.567
H 2.071 -3.113 3.940
H 1.610 0.387 -2.481
H -0.095 1.475 -5.168

C3 [C@@H]: H17, O4, B11 clockwise seen from C2
C6=C7 E: C5 and S8 on opposite sides

# N#CC/C=C/CC(=O)OO

17
N#CC/C=C/CC(=O)OO
N 0.540 1.756 -3.337
C 0.016 0.774 -3.026
C -0.648 -0.459 -2.611
C -0.835 -0.561 -1.121
C -0.424 0.340 -0.234
C -0.645 0.180 1.240
C 0.662 0.217 1.982
O 1.541 1.033 1.855
O 0.746 -0.806 2.851
O 1.989 -0.751 3.572
H -1.615 -0.513 -3.114
H -0.061 -1.305 -2.973
H -1.346 -1.456 -0.787
H 0.099 1.233 -0.555
H -1.235 1.016 1.624
H -1.172 -0.742 1.470
H 2.390 0.045 3.162

C4=C5 E: C3 and C6 on opposite sides